# Torsional energies of O=CC/C=C/Br (computed, gas phase, the rest relaxed at each angle, atoms numbered as in the SMILES, hydrogens last, machine-learned potential, ±0.4 kJ/mol)

C2-C3-C4-C5 angle (degrees),relative energy (kJ/mol)
0,4
30,5
60,8
90,5
120,0
150,1
180,4
210,1
240,0
270,5
300,8
330,5